**Geometry and vibrations, computed (isolated molecules, Å, at the energy minimum)**

C=C[C@H](S/C=C/[N+](=O)[O-])c1ccco1, C9H9NO3S:

Frequencies (harmonic, cm-1): 27, 40, 52, 62, 105, 106, 131, 176, 221, 244, 270, 313, 329, 409, 509, 532, 575, 608, 689, 698, 737, 753, 778, 788, 827, 832, 882, 893, 900, 937, 956, 959, 977, 990, 1018, 1030, 1084, 1103, 1184, 1208, 1225, 1235, 1284, 1291, 1319, 1338, 1380, 1422, 1454, 1546, 1569, 1638, 1648, 1686, 3067, 3158, 3170, 3190, 3253, 3256, 3259, 3270, 3294
Zero-point energy: 4.580 eV
Entropy at 298.15 K (vibrations below 60 cm^-1 counted as 60): 496.2 J/(mol K)
Rotational constants (GHz): 0.947, 0.367, 0.335

23
C=C[C@H](S/C=C/[N+](=O)[O-])c1ccco1
H 1.006 0.905 0.904
C 0.316 -0.005 -1.579
H 3.096 -1.685 -0.302
N 0.678 2.752 2.692
C 0.249 2.808 1.311
H 2.491 0.173 -1.733
H -3.312 -2.870 -0.605
C -0.762 -0.854 -1.015
C -1.942 -1.710 0.615
O -0.892 -0.888 0.340
S 0.076 1.772 -1.170
H -1.835 -1.793 -2.654
C 0.496 1.773 0.506
O 1.274 1.762 3.095
O 0.399 3.730 3.378
H 1.313 -2.054 0.022
C -1.705 -1.637 -1.597
H -2.176 -1.835 1.655
H 0.183 0.001 -2.663
C 1.722 -0.429 -1.264
C 2.056 -1.444 -0.470
H -0.257 3.726 1.065
C -2.476 -2.199 -0.529

C=C[C@H](S/C=C\[SiH3])C1CCC1, C9H16SSi:

Frequencies (harmonic, cm-1): 22, 48, 70, 74, 86, 88, 133, 134, 187, 265, 274, 328, 349, 402, 437, 470, 611, 636, 643, 673, 714, 725, 770, 789, 828, 834, 912, 937, 938, 944, 950, 958, 964, 967, 979, 995, 1018, 1057, 1097, 1151, 1167, 1172, 1207, 1213, 1252, 1258, 1262, 1273, 1290, 1298, 1319, 1343, 1389, 1460, 1482, 1490, 1516, 1579, 1683, 2243, 2249, 2253, 3041, 3052, 3056, 3062, 3071, 3120, 3126, 3133, 3137, 3141, 3153, 3155, 3237
Zero-point energy: 6.034 eV
Entropy at 298.15 K (vibrations below 60 cm^-1 counted as 60): 497.8 J/(mol K)
Rotational constants (GHz): 1.317, 0.427, 0.338

27
C=C[C@H](S/C=C\[SiH3])C1CCC1
H 0.118 0.902 0.772
S 0.758 -0.987 -0.561
H 2.626 0.540 -0.487
H -2.387 -1.682 0.473
H -1.712 -0.558 1.667
H -1.843 -0.070 -1.347
H -3.005 2.033 -0.692
H -4.228 -0.051 -0.015
Si 3.059 -3.146 0.549
C -2.589 1.396 0.085
H 4.371 -0.964 0.196
C 2.412 -0.502 -0.270
H 0.057 1.435 -2.261
H 2.099 -3.256 1.665
H -3.972 0.514 1.645
C -2.250 -0.633 0.721
C -0.121 0.587 -0.246
C -3.483 0.297 0.699
H 4.340 -3.761 0.949
C 3.364 -1.362 0.125
H 1.184 2.968 0.148
H 1.204 3.494 -1.624
H -2.144 2.023 0.858
C -1.604 0.284 -0.341
C 0.297 1.634 -1.222
H 2.519 -3.894 -0.605
C 0.930 2.758 -0.883

C=C[C@H](S/C=C\[SiH3])[C@H]1CO1, C7H12OSSi:

Frequencies (harmonic, cm-1): 20, 58, 80, 86, 91, 113, 159, 184, 246, 283, 333, 378, 404, 480, 542, 632, 638, 649, 709, 720, 797, 828, 849, 876, 935, 943, 948, 959, 966, 980, 1004, 1022, 1050, 1101, 1157, 1167, 1171, 1204, 1213, 1290, 1298, 1327, 1342, 1457, 1459, 1536, 1580, 1685, 2247, 2248, 2257, 3055, 3115, 3132, 3136, 3154, 3155, 3168, 3212, 3247
Zero-point energy: 4.592 eV
Entropy at 298.15 K (vibrations below 60 cm^-1 counted as 60): 469.9 J/(mol K)
Rotational constants (GHz): 1.621, 0.530, 0.459

22
C=C[C@H](S/C=C\[SiH3])[C@H]1CO1
C 1.468 0.457 -0.260
C -2.765 0.077 0.701
H 1.752 -0.399 0.343
C 2.127 1.625 -0.204
H 0.499 -2.759 -1.070
H -3.042 0.866 1.387
C -1.423 -0.487 0.752
H -3.313 0.041 -0.232
H 0.841 -3.730 1.126
H -0.728 -0.092 1.487
H 0.350 3.648 -0.757
S 0.152 0.170 -1.379
C 0.231 -2.847 1.008
H -0.229 -2.438 1.897
H 2.690 4.182 -0.934
C -0.798 -1.099 -0.468
C 0.037 -2.313 -0.197
H 1.621 2.856 -2.626
Si 1.672 3.143 -1.179
H -1.592 -1.360 -1.172
O -2.528 -1.199 1.310
H 2.979 1.661 0.466

C=C[C@H](S/C=C\[SiH3])c1ccc(C)cc1, C12H16SSi:

Frequencies (harmonic, cm-1): 18, 30, 36, 47, 70, 80, 82, 113, 138, 162, 194, 255, 321, 330, 350, 369, 413, 434, 466, 527, 570, 616, 635, 644, 649, 710, 723, 730, 772, 805, 826, 836, 855, 862, 943, 952, 958, 958, 967, 974, 977, 990, 1009, 1022, 1040, 1065, 1091, 1130, 1168, 1199, 1202, 1225, 1243, 1300, 1327, 1336, 1344, 1369, 1418, 1443, 1450, 1496, 1502, 1553, 1579, 1623, 1664, 1685, 2242, 2249, 2254, 3039, 3044, 3106, 3129, 3131, 3150, 3152, 3162, 3166, 3170, 3183, 3192, 3246
Zero-point energy: 6.477 eV
Entropy at 298.15 K (vibrations below 60 cm^-1 counted as 60): 547.8 J/(mol K)
Rotational constants (GHz): 0.873, 0.284, 0.236

30
C=C[C@H](S/C=C\[SiH3])c1ccc(C)cc1
H -0.468 -1.735 -0.849
C -0.710 -0.006 0.396
C -0.143 -1.749 2.538
H -0.377 -0.015 3.775
Si 2.758 2.247 -3.696
H 1.276 -2.863 3.700
H -0.094 -2.260 4.627
C -0.182 -2.215 1.221
C -0.399 -0.401 2.764
C -1.030 0.941 -0.728
H 0.011 -3.261 1.022
S 0.170 0.828 -2.111
H 1.649 1.026 -0.213
C -0.458 -1.360 0.165
H 1.717 3.248 -3.998
H 3.593 1.941 -1.283
C -2.392 0.766 -1.343
C -3.301 -0.130 -0.962
C 1.642 1.263 -1.272
H -4.263 -0.173 -1.452
H -3.112 -0.828 -0.159
H -2.619 1.451 -2.152
H -0.874 1.508 1.904
C -0.678 0.461 1.706
C 2.710 1.785 -1.895
H 4.086 2.816 -4.002
H -0.958 1.966 -0.357
H 2.538 1.070 -4.561
H -0.292 -3.642 3.547
C 0.202 -2.679 3.667

C=C[C@H](S/C=C/[SiH3])c1ccc(N)cc1, C11H15NSSi:

Frequencies (harmonic, cm-1): 25, 38, 47, 52, 77, 112, 128, 145, 179, 198, 252, 262, 280, 291, 344, 388, 388, 415, 422, 529, 536, 620, 629, 631, 647, 660, 732, 779, 788, 800, 822, 828, 836, 847, 870, 936, 948, 949, 951, 968, 973, 979, 991, 1012, 1033, 1090, 1141, 1150, 1194, 1200, 1211, 1243, 1286, 1308, 1315, 1321, 1350, 1362, 1456, 1475, 1558, 1587, 1634, 1657, 1675, 1682, 2238, 2243, 2247, 3069, 3129, 3142, 3144, 3165, 3170, 3171, 3185, 3187, 3239, 3569, 3672
Zero-point energy: 6.187 eV
Entropy at 298.15 K (vibrations below 60 cm^-1 counted as 60): 536.4 J/(mol K)
Rotational constants (GHz): 1.474, 0.202, 0.191

29
C=C[C@H](S/C=C/[SiH3])c1ccc(N)cc1
N -3.174 -0.874 4.344
H -4.122 -0.267 1.937
C -0.910 -0.369 0.830
C 1.815 1.270 -1.748
C -2.295 -0.228 0.815
C -2.421 -0.665 3.187
C 0.628 -1.472 -0.804
S 1.048 1.175 -0.182
C 0.516 -2.074 -1.987
H -0.783 0.054 -1.254
H -2.797 0.002 -0.116
C 2.580 2.299 -2.147
C -0.290 -0.659 2.046
H 0.786 -0.758 2.091
H -2.673 -0.712 5.200
C -0.112 -0.225 -0.440
H 1.064 -2.977 -2.212
H -0.137 -1.681 -2.756
C -3.045 -0.376 1.974
H 1.659 0.404 -2.384
Si 3.406 2.286 -3.799
H 1.287 -1.874 -0.044
H 2.708 3.140 -1.471
H -0.533 -1.031 4.142
C -1.032 -0.806 3.209
H 4.877 2.322 -3.671
H 3.004 3.456 -4.608
H 3.011 1.049 -4.502
H -4.066 -0.407 4.348